Calculated enthalpies of isomers of C11H18BrFN4O2S3 (gas phase, 298.15 K, from a machine-learned potential, ±1.3 kJ/mol):

isomer,relative enthalpy (kJ/mol)
CN(c1cncs1)[C@]1(Br)C[C@H](F)CCCN[C@@]1(S)S(N)(=O)=O,0.0
CN(c1cncs1)[C@]1(Br)C[C@H](F)CCCN[C@]1(S)S(N)(=O)=O,3.7
CN(c1cncs1)[C@]1(Br)C[C@@H](F)CCCN[C@]1(S)S(N)(=O)=O,20.3
CN(c1cncs1)[C@]1(Br)C[C@@H](F)CCCN[C@@]1(S)S(N)(=O)=O,20.8